Enthalpies of isomers of C12H12ClNO, computed (isolated molecules, 298.15 K, ±1 kJ/mol)

isomer: enthalpy above the lowest of these (kJ/mol)
- C=C/C=C(/C(=O)CCl)c1ccc(N)cc1: 0.0
- C=C/C=C(\C(=O)CCl)c1ccc(N)cc1: 4.7